Reaction enthalpies from bond strengths (computed, isolated molecules, 298.15 K, bond dissociation enthalpies in kJ/mol, ±2 kJ/mol)

O=CCC=CCC(=O)O + OO (hydrogen peroxide) -> O=CCC=CCO + O=C(O)O; broken C-C in O=CCC=CCC(=O)O 326.3, O-O in OO (hydrogen peroxide) 209.5; formed C-O in O=CCC=CCO 332.9, C-O in O=C(O)O 465.2; ΔH 535.8 - 798.1 = -262.3 kJ/mol

C=CCOc1cnsn1 + F (hydrogen fluoride) -> C=CCF + Oc1cnsn1; broken C-O in C=CCOc1cnsn1 232.6, F-H in F (hydrogen fluoride) 570.3; formed C-F in C=CCF 407.0, O-H in Oc1cnsn1 380.9; ΔH 802.9 - 787.9 = 15.0 kJ/mol

Fc1cc2ccc(S)cc2o1 + ClCl (chlorine) -> Cl (hydrogen chloride) + Fc1cc2c(Cl)cc(S)cc2o1; broken H-C in Fc1cc2ccc(S)cc2o1 475.5, Cl-Cl in ClCl (chlorine) 242.0; formed H-Cl in Cl (hydrogen chloride) 431.1, C-Cl in Fc1cc2c(Cl)cc(S)cc2o1 407.8; ΔH 717.5 - 838.9 = -121.4 kJ/mol